Proton affinities (calculated, gas phase, 298.15 K, ±0.02 eV):

COC(=O)c1ccc(N)nn1

ion formed: atom, proton affinity (eV)
- COC(=O)c1ccc(N)n[nH+]1: N, 9.911
- COC(=O)c1ccc(N)[nH+]n1: N, 9.699
- COC(=[OH+])c1ccc(N)nn1: O, 9.307
- COC(=O)c1ccc([NH3+])nn1: N, 8.591

COC(=O)c1ccc(NC(C)=O)nn1

- COC(=O)c1ccc(NC(C)=O)n[nH+]1: N, 9.753
- COC(=O)c1ccc(NC(C)=[OH+])nn1: O, 9.390
- COC(=[OH+])c1ccc(NC(C)=O)nn1: O, 9.143

COC(=O)c1ccc(OC(C)=O)nn1

- COC(=O)c1ccc(OC(C)=O)n[nH+]1: N, 9.647
- COC(=O)c1ccc(OC(C)=O)[nH+]n1: N, 9.613
- COC(=[OH+])c1ccc(OC(C)=O)nn1: O, 8.988

COC(=O)c1ccc([N+](=O)[O-])nn1

- COC(=O)c1ccc([N+](=O)[O-])n[nH+]1: N, 9.029
- COC(=O)c1ccc([N+](=O)[O-])[nH+]n1: N, 8.863
- COC(=[OH+])c1ccc([N+](=O)[O-])nn1: O, 8.479

COC(=O)c1cccnn1

- COC(=O)c1cccn[nH+]1: N, 9.585
- COC(=O)c1ccc[nH+]n1: N, 9.414
- COC(=[OH+])c1cccnn1: O, 8.905

COc1ccc(Br)nn1

- COc1ccc(Br)[nH+]n1: N, 9.475
- COc1ccc(Br)n[nH+]1: N, 9.382
- C[OH+]c1ccc(Br)nn1: O, 7.585